Electron affinities of radicals, computed (gas phase, 298.15 K, ±0.6 kcal/mol)

{"radical": "COC(=O)[C]1CCCC(S)C1", "anion": "COC(=O)[C-]1CCCC(S)C1", "electron_affinity_kcal_per_mol": 40.4}
{"radical": "COC(=O)[C]1CCCC(O[N+](=O)[O-])C1", "anion": "COC(=O)[C-]1CCCC(O[N+](=O)[O-])C1", "electron_affinity_kcal_per_mol": 45.0}
{"radical": "COC(=O)[C]1CCCC(OS(C)(=O)=O)C1", "anion": "COC(=O)[C-]1CCCC(OS(C)(=O)=O)C1", "electron_affinity_kcal_per_mol": 47.0}
{"radical": "COC(=O)C1CCCC([S])C1", "anion": "COC(=O)C1CCCC([S-])C1", "electron_affinity_kcal_per_mol": 52.6}
{"radical": "[CH2]S(=O)(=O)OC1CCCC(C(=O)OC)C1", "anion": "[CH2-]S(=O)(=O)OC1CCCC(C(=O)OC)C1", "electron_affinity_kcal_per_mol": 57.8}